Acidities of COC=CC(C)=O, calculated (isolated molecules, 298.15 K, ±1.8 kJ/mol):

{"ion_formed": "[CH2-]C(=O)C=COC", "atom": "C", "deprotonation_enthalpy_kj_per_mol": 1534}